Reaction thermochemistry (calculated, gas phase, 298.15 K, from a machine-learned potential, ±4 kJ/mol)

reaction                                                                                                                     heat of reaction (kJ/mol)  Gibbs energy of reaction (kJ/mol)
O=C(C1CC1)C1CC1S(=O)(=O)Nc1ccccc1 + hydroxylamine (NO) → O=S(=O)(Nc1ccccc1)C1CC1C(=NO)C1CC1 + water (O)                      -28.4                      -20.7
O=C(C1CC1)C1CC1S(=O)(=O)Nc1ccccc1 + nitric acid (O[N+](=O)[O-]) → O=C(C1CC1)C1CC1S(=O)(=O)Nc1ccccc1[N+](=O)[O-] + water (O)  -119.4                     -109.4
O=C(C1CC1)C1CC1S(=O)(=O)Nc1ccccc1 + chlorine (ClCl) → O=C(C1CC1)C1CC1S(=O)(=O)Nc1cccc(Cl)c1 + hydrogen chloride (Cl)         -122.7                     -119.1
O=C(C1CC1)C1CC1S(=O)(=O)Nc1ccccc1 + methane (C) → methylcyclopropane (CC1CC1) + O=CC1CC1S(=O)(=O)Nc1ccccc1                   52.0                       41.3
O=C(C1CCC(Br)C1)C1CCCCN(CC(F)(F)F)C1 + methane (C) → CC1CCCCN(CC(F)(F)F)C1 + O=CC1CCC(Br)C1                                  45.1                       31.3
O=C(C1CCC(Br)C1)C1CCCCN(CC(F)(F)F)C1 + hydrogen ([H][H]) → OC(C1CCC(Br)C1)C1CCCCN(CC(F)(F)F)C1                               -49.8                      -12.1
O=C(C1CCC(Br)C1)C1CCCCN(CC(F)(F)F)C1 → O=C(C1CC=CC1)C1CCCCN(CC(F)(F)F)C1 + hydrogen bromide (Br)                             77.1                       29.4
O=C(C1CCC(Br)C1)C1CCCCN(CC(F)(F)F)C1 + methanol (CO) → COC(O)(C1CCC(Br)C1)C1CCCCN(CC(F)(F)F)C1                               -31.7                      30.2
O=C(C1CCC1)N(c1ccccc1)C(F)F + methane (C) → methylcyclobutane (CC1CCC1) + O=CN(c1ccccc1)C(F)F                                39.0                       29.7
O=C(C1CCC1)N(c1ccccc1)C(F)F + water (O) → FC(F)Nc1ccccc1 + carboxycyclobutane (O=C(O)C1CCC1)                                 2.2                        -6.2
O=C(C1CCC1)N(c1ccccc1)C(F)F + nitric acid (O[N+](=O)[O-]) → O=C(C1CCC1)N(c1ccccc1[N+](=O)[O-])C(F)F + water (O)              -107.7                     -99.6
O=C(C1CCC1)N(c1ccccc1)C(F)F + hydrogen ([H][H]) → CCCCC(=O)N(c1ccccc1)C(F)F                                                  -138.2                     -106.8